## Geometry and vibrations (computed, gas phase, Å, at the energy minimum)

### O=C(/C=C/[C@H]1CO1)Cc1ccc([N+](=O)[O-])cc1, C12H11NO4

28
O=C(/C=C/[C@H]1CO1)Cc1ccc([N+](=O)[O-])cc1 C12H11NO4
H -2.780 1.817 -1.639
H -4.651 1.707 0.085
O -3.454 0.811 1.581
C 2.302 -2.090 0.212
C 1.904 -0.254 -1.254
H -4.839 -0.651 0.900
H 1.404 0.628 1.980
N 2.678 -3.495 0.409
H 1.137 2.519 0.563
H 2.047 -1.756 2.306
C 2.000 -1.318 1.321
C 1.643 0.010 1.125
C 2.262 -1.582 -1.078
O 2.737 -3.910 1.557
C -0.209 2.000 -1.026
H 1.857 2.488 -1.062
C -1.334 1.601 -0.146
H -1.125 1.352 0.887
C -2.587 1.552 -0.606
H -3.076 -0.942 0.445
C -3.858 -0.240 0.704
H 2.506 -2.220 -1.912
O -0.358 2.290 -2.195
H 1.858 0.164 -2.251
C -3.735 1.145 0.224
C 1.594 0.555 -0.157
O 2.909 -4.164 -0.587
C 1.170 1.983 -0.387

Harmonic vibrations (cm^-1): 16, 23, 33, 57, 62, 96, 123, 133, 165, 214, 252, 288, 326, 366, 393, 418, 431, 492, 529, 567, 599, 639, 651, 689, 727, 771, 810, 818, 853, 861, 869, 876, 894, 930, 954, 972, 986, 1000, 1004, 1036, 1068, 1099, 1103, 1129, 1134, 1166, 1175, 1198, 1214, 1226, 1274, 1296, 1309, 1331, 1340, 1348, 1386, 1427, 1448, 1481, 1524, 1534, 1585, 1648, 1655, 1688, 1751, 3062, 3114, 3129, 3142, 3172, 3184, 3187, 3188, 3216, 3235, 3235
Zero-point energy: 133.4 kcal/mol
Entropy at 298.15 K (vibrations below 60 cm^-1 counted as 60): 530.6 J/(mol K)
Rotational constants (GHz): 0.701, 0.235, 0.199

### O=C(/C=C/[C@H]1CO1)Cc1ccccc1, C12H12O2

26
O=C(/C=C/[C@H]1CO1)Cc1ccccc1 C12H12O2
C -0.704 -3.646 0.268
O -0.928 -3.122 1.576
C 0.769 1.849 -1.343
H -0.691 -4.727 0.203
C 1.549 1.446 0.893
C -1.958 -2.956 0.605
H -0.705 -0.644 1.259
C 2.055 1.650 -1.828
C -2.210 -1.583 0.133
C -0.905 1.946 0.527
H 0.033 -3.110 -0.316
H 4.095 1.195 -1.331
H -0.040 2.079 -2.024
C 2.839 1.246 0.409
C -1.502 -0.525 0.536
H 3.640 1.013 1.095
O -2.671 1.043 -0.804
H 2.247 1.731 -2.889
C 3.094 1.348 -0.953
H -0.911 1.930 1.618
H -1.320 2.892 0.183
C 0.505 1.753 0.025
H -3.009 -1.437 -0.585
H -2.833 -3.572 0.777
C -1.794 0.833 0.010
H 1.355 1.368 1.955

Harmonic vibrations (cm^-1): 20, 26, 36, 81, 115, 128, 150, 229, 252, 309, 385, 410, 420, 474, 529, 578, 625, 638, 694, 716, 769, 810, 823, 861, 872, 877, 927, 932, 954, 972, 990, 1005, 1007, 1019, 1050, 1067, 1092, 1101, 1124, 1165, 1174, 1176, 1200, 1216, 1225, 1275, 1298, 1309, 1330, 1343, 1366, 1428, 1476, 1489, 1524, 1532, 1633, 1652, 1689, 1751, 3055, 3112, 3123, 3141, 3172, 3173, 3175, 3187, 3188, 3198, 3208, 3214
Zero-point energy: 131.9 kcal/mol
Entropy at 298.15 K (vibrations below 60 cm^-1 counted as 60): 475.3 J/(mol K)
Rotational constants (GHz): 0.986, 0.415, 0.339

### O=C(/C=C\[C@H]1CO1)Cc1ccccc1, C12H12O2

26
O=C(/C=C\[C@H]1CO1)Cc1ccccc1 C12H12O2
H -2.957 -1.207 0.916
C 0.442 2.273 -1.543
H 1.608 -0.733 -2.092
H 1.980 4.549 0.442
C -1.705 -2.958 1.016
C 0.157 -1.136 -0.606
O -2.889 -3.742 1.249
C 2.368 2.436 0.449
H -1.535 0.229 -0.356
C -2.082 -3.395 2.366
C 1.728 3.591 0.010
C -1.183 -0.761 -0.099
H -0.009 -0.116 -2.484
C 1.080 1.112 -1.111
H -1.534 -4.213 2.816
C 0.765 3.508 -0.988
C 2.045 1.205 -0.106
H -0.902 -3.479 0.519
H 2.538 0.306 0.241
C 0.727 -0.238 -1.688
H 0.264 4.400 -1.336
H -0.306 2.211 -2.323
H 3.118 2.494 1.225
H -2.525 -2.680 3.049
O 0.788 -2.084 -0.177
C -1.982 -1.571 0.611

Harmonic vibrations (cm^-1): 23, 30, 33, 63, 91, 162, 197, 230, 310, 315, 358, 410, 437, 462, 507, 548, 627, 668, 709, 730, 769, 783, 812, 844, 856, 862, 906, 933, 949, 955, 991, 1008, 1010, 1018, 1050, 1092, 1094, 1126, 1132, 1159, 1174, 1174, 1201, 1221, 1239, 1256, 1271, 1299, 1334, 1363, 1367, 1468, 1476, 1489, 1526, 1532, 1632, 1652, 1673, 1741, 3056, 3110, 3120, 3156, 3171, 3175, 3181, 3188, 3197, 3203, 3208, 3214
Zero-point energy: 132.0 kcal/mol
Entropy at 298.15 K (vibrations below 60 cm^-1 counted as 60): 474.2 J/(mol K)
Rotational constants (GHz): 1.716, 0.289, 0.286

### O=C(/C=C\CCO)CC1CCC1, C10H16O2

28
O=C(/C=C\CCO)CC1CCC1 C10H16O2
C 0.904 -0.676 0.963
C 0.159 1.862 -2.717
C 0.022 -1.628 3.240
H -2.152 0.088 1.833
H -0.598 1.850 -1.935
H 0.870 -1.090 3.666
C -1.237 -0.112 2.384
O -0.605 -0.263 -3.662
H 0.323 2.900 -3.015
C 1.445 1.289 -2.213
H -1.298 1.592 -4.262
C 1.601 0.402 -1.220
H 0.339 1.150 -4.753
H -0.724 0.831 2.582
C 0.507 -0.174 -0.406
H 2.346 1.629 -2.712
H -0.838 -0.342 -2.728
H 2.603 0.103 -0.938
H -2.134 -1.692 3.601
O -0.645 -0.262 -0.802
H -1.354 -0.471 4.622
H 1.450 0.124 1.474
H -0.821 -1.910 1.252
C -0.258 -1.152 1.798
C -1.315 -0.978 3.661
H 0.155 -2.694 3.410
C -0.377 1.101 -3.931
H 1.634 -1.479 0.810

Harmonic vibrations (cm^-1): 32, 39, 75, 87, 122, 147, 167, 215, 233, 290, 335, 366, 408, 465, 482, 534, 608, 637, 722, 760, 776, 796, 856, 879, 892, 916, 937, 946, 968, 988, 1008, 1013, 1050, 1107, 1111, 1120, 1126, 1155, 1204, 1205, 1222, 1257, 1259, 1269, 1272, 1277, 1279, 1295, 1345, 1357, 1386, 1412, 1448, 1452, 1466, 1484, 1491, 1493, 1519, 1529, 1671, 1730, 3009, 3010, 3046, 3047, 3049, 3050, 3065, 3070, 3078, 3109, 3113, 3125, 3136, 3146, 3172, 3715
Zero-point energy: 153.9 kcal/mol
Entropy at 298.15 K (vibrations below 60 cm^-1 counted as 60): 468.5 J/(mol K)
Rotational constants (GHz): 2.300, 0.387, 0.367